# Reaction enthalpies from bond strengths, calculated (isolated molecules, 298.15 K, bond dissociation enthalpies in kcal/mol, machine-learned potential, ±0.6 kcal/mol)

COC(=O)C(=O)C(=O)C(C)C + OO (hydrogen peroxide) -> CC(C)C(=O)C(=O)O + COC(=O)O: ΔH -93.2 kcal/mol
  broken: C-C in COC(=O)C(=O)C(=O)C(C)C 76.4, O-O in OO (hydrogen peroxide) 50.1
  formed: C-O in CC(C)C(=O)C(=O)O 107.8, C-O in COC(=O)O 111.9